Calculated positions (Å) and forces (eV/Å, ±0.009), distorted molecules. Atoms in the order of the SMILES, hydrogens last

COc1ccc(C2=CCC[C@@H]2C=O)cc1

Energy above the relaxed shape: 0.686 eV

atom x y z Fx Fy Fz
C1 3.234 -3.575 1.428 0.025 0.071 -0.028
O2 3.500 -2.302 0.869 0.280 0.112 -0.048
C3 2.425 -1.537 0.550 -1.691 -1.890 0.861
C4 2.714 -0.288 -0.011 -0.364 -0.177 0.089
C5 1.690 0.561 -0.373 0.022 0.062 -0.029
C6 0.344 0.205 -0.190 0.282 -0.347 0.156
C7 -0.745 1.108 -0.576 -0.065 -0.063 0.014
C8 -0.654 2.393 -0.953 0.009 0.022 -0.001
C9 -1.989 3.005 -1.268 0.019 -0.021 -0.007
C10 -2.917 1.780 -1.331 -0.013 0.006 -0.009
C11 -2.201 0.674 -0.530 -0.011 0.015 0.029
C12 -2.681 0.673 0.902 0.030 -0.005 -0.039
O13 -3.087 -0.296 1.494 -0.021 -0.023 0.019
C14 0.077 -1.044 0.366 0.592 -2.088 0.911
C15 1.072 -2.029 0.790 2.637 10.058 -4.524
H16 2.688 -3.485 2.369 0.002 0.017 0.001
H17 4.200 -4.030 1.610 0.011 -0.010 0.006
H18 2.662 -4.195 0.736 -0.007 0.001 -0.015
H19 3.748 -0.013 -0.157 -0.009 -0.065 0.026
H20 1.937 1.517 -0.817 0.000 -0.017 0.007
H21 0.268 2.955 -1.006 -0.004 -0.003 0.001
H22 -2.290 3.705 -0.484 -0.002 0.006 0.011
H23 -1.984 3.566 -2.203 0.000 0.006 -0.005
H24 -3.921 1.985 -0.957 0.009 -0.004 0.004
H25 -3.014 1.444 -2.362 0.001 0.003 -0.006
H26 -2.365 -0.321 -0.941 0.004 -0.002 0.000
H27 -2.637 1.661 1.401 -0.003 0.020 0.007
H28 -0.944 -1.359 0.530 -0.144 0.174 -0.072
H29 0.847 -2.870 1.169 -1.589 -5.860 2.641

CC#C/C=C(/C)Cl

Energy above the relaxed shape: 0.672 eV

atom x y z Fx Fy Fz
C1 -2.096 1.331 -2.353 -2.021 -4.087 0.042
C2 -1.057 0.662 -1.599 0.987 -0.178 1.160
C3 -0.224 0.186 -0.848 0.068 -0.243 -0.124
C4 0.781 -0.464 -0.008 -1.519 0.930 -4.156
C5 0.715 -0.480 1.276 0.435 -0.739 3.946
C6 1.774 -1.123 2.130 -2.822 2.491 3.336
Cl7 -0.589 0.236 2.206 0.451 -0.136 -0.541
H8 -2.605 0.512 -3.012 0.815 1.451 0.903
H9 -1.728 2.042 -2.981 0.876 2.125 -1.555
H10 -2.892 1.671 -1.707 0.006 0.425 0.166
H11 1.554 -0.978 -0.563 0.230 0.023 0.348
H12 1.425 -1.845 2.867 -0.667 -0.092 -0.227
H13 2.232 -0.363 2.793 -0.067 -0.129 -0.570
H14 2.478 -1.583 1.615 3.228 -1.839 -2.727